A relaxed molecule, computed positions (Å). Atoms in no particular order

atom x y z
H1 -1.843 -2.623 -2.637
S2 0.153 1.012 -1.731
C3 1.578 1.865 2.864
C4 -1.376 -1.144 -1.170
C5 1.430 0.654 0.712
C6 0.997 -0.095 1.773
H7 -2.157 0.872 -1.314
S8 1.934 2.217 1.226
C9 -2.020 -1.567 -2.462
H10 1.371 -0.838 -0.786
H11 0.797 0.181 3.963
H12 1.751 2.605 3.625
H13 -1.230 0.527 0.175
O14 -0.896 -1.940 -0.390
C15 1.086 0.600 3.011
H16 2.383 0.544 -1.212
C17 -1.305 0.339 -0.894
H18 0.619 -1.100 1.652
C19 1.457 0.245 -0.719
H20 -1.631 -0.973 -3.288
H21 -3.093 -1.382 -2.398

Bonds of each atom but hydrogen, with their lengths:
S2: C17 1.811, C19 1.820
C3: S8 1.713, H12 1.075, C15 1.365
C4: C9 1.504, O14 1.213, C17 1.510
C5: C6 1.369, S8 1.721, C19 1.489
C6: C5 1.369, C15 1.423, H18 1.081
S8: C3 1.713, C5 1.721
C9: H1 1.085, C4 1.504, H20 1.089, H21 1.091
O14: C4 1.213
C15: C3 1.365, C6 1.423, H11 1.080
C17: S2 1.811, C4 1.510, H7 1.089, H13 1.088
C19: S2 1.820, C5 1.489, H10 1.088, H16 1.091

Double bond: C4=O14
Aromatic bonds: C3:S8, C3:C15, C5:C6, C5:S8, C6:C15

SMILES: CC(=O)CSCc1cccs1

Atoms in the order of the SMILES: C9, C4, O14, C17, S2, C19, C5, C6, C15, C3, S8